**Heats of reaction, calculated (isolated molecules, 298.15 K, ±3 kJ/mol)**

{"reaction": "C#Cc1csc(C(=O)O)n1 -> C#Cc1cscn1 + O=C=O", "heat_of_reaction_kj_per_mol": -24.1, "gibbs_energy_of_reaction_kj_per_mol": -69.2}
{"reaction": "C#Cc1csc(C(=O)O)n1 + O[N+](=O)[O-] -> C#Cc1nc(C(=O)O)sc1[N+](=O)[O-] + O", "heat_of_reaction_kj_per_mol": -80.9, "gibbs_energy_of_reaction_kj_per_mol": -75.8}
{"reaction": "C#Cc1csc(C(=O)O)n1 + C -> C#Cc1csc(C)n1 + O=CO", "heat_of_reaction_kj_per_mol": 23.3, "gibbs_energy_of_reaction_kj_per_mol": 11.2}
{"reaction": "C#Cc1csc(C(=O)O)n1 + ClCl -> C#Cc1nc(C(=O)O)sc1Cl + Cl", "heat_of_reaction_kj_per_mol": -100.0, "gibbs_energy_of_reaction_kj_per_mol": -98.4}
{"reaction": "CC(=O)CC(C)O[N+](=O)[O-] + C#N -> CC(CC(C)(O)C#N)O[N+](=O)[O-]", "heat_of_reaction_kj_per_mol": -37.3, "gibbs_energy_of_reaction_kj_per_mol": 12.5}
{"reaction": "CC(=O)CC(C)O[N+](=O)[O-] + CN -> CN=C(C)CC(C)O[N+](=O)[O-] + O", "heat_of_reaction_kj_per_mol": -3.5, "gibbs_energy_of_reaction_kj_per_mol": 1.5}
{"reaction": "CC(=O)CC(C)O[N+](=O)[O-] + CO -> COC(C)(O)CC(C)O[N+](=O)[O-]", "heat_of_reaction_kj_per_mol": -35.8, "gibbs_energy_of_reaction_kj_per_mol": 24.3}
{"reaction": "CC(=O)CC(C)O[N+](=O)[O-] + O -> CC(=O)CC(C)O + O[N+](=O)[O-]", "heat_of_reaction_kj_per_mol": 13.3, "gibbs_energy_of_reaction_kj_per_mol": 8.5}
{"reaction": "FC(F)(F)c1ccc(C2CCCC2)cc1 + C -> Cc1ccc(C2CCCC2)cc1 + FC(F)F", "heat_of_reaction_kj_per_mol": 25.2, "gibbs_energy_of_reaction_kj_per_mol": 14.0}
{"reaction": "FC(F)(F)c1ccc(C2CCCC2)cc1 + ClCl -> FC(F)(F)c1ccc(C2CCCC2)c(Cl)c1 + Cl", "heat_of_reaction_kj_per_mol": -119.2, "gibbs_energy_of_reaction_kj_per_mol": -115.9}
{"reaction": "FC(F)(F)c1ccc(C2CCCC2)cc1 + ClCl -> FC(F)(F)c1ccc(C2CCCC2Cl)cc1 + Cl", "heat_of_reaction_kj_per_mol": -131.0, "gibbs_energy_of_reaction_kj_per_mol": -125.4}
{"reaction": "FC(F)(F)c1ccc(C2CCCC2)cc1 + ClCl -> FC(F)(F)c1ccc(C2CCCC2)cc1Cl + Cl", "heat_of_reaction_kj_per_mol": -110.3, "gibbs_energy_of_reaction_kj_per_mol": -105.1}
{"reaction": "Fc1cccc(OCBr)c1 + ClCl -> Fc1cc(Cl)cc(OCBr)c1 + Cl", "heat_of_reaction_kj_per_mol": -118.1, "gibbs_energy_of_reaction_kj_per_mol": -115.8}
{"reaction": "Fc1cccc(OCBr)c1 + O[N+](=O)[O-] -> O=[N+]([O-])c1cc(F)cc(OCBr)c1 + O", "heat_of_reaction_kj_per_mol": -119.3, "gibbs_energy_of_reaction_kj_per_mol": -113.2}
{"reaction": "Fc1cccc(OCBr)c1 + Cl -> Fc1cccc(OCCl)c1 + Br", "heat_of_reaction_kj_per_mol": 6.7, "gibbs_energy_of_reaction_kj_per_mol": 5.9}
{"reaction": "Fc1cccc(OCBr)c1 + O[N+](=O)[O-] -> O=[N+]([O-])c1ccc(OCBr)cc1F + O", "heat_of_reaction_kj_per_mol": -97.7, "gibbs_energy_of_reaction_kj_per_mol": -91.8}
{"reaction": "N#CCc1ccc(-c2ccc([N+](=O)[O-])cc2)cc1 + O[N+](=O)[O-] -> N#CCc1ccc(-c2ccc([N+](=O)[O-])cc2)c([N+](=O)[O-])c1 + O", "heat_of_reaction_kj_per_mol": -102.3, "gibbs_energy_of_reaction_kj_per_mol": -95.6}
{"reaction": "N#CCc1ccc(-c2ccc([N+](=O)[O-])cc2)cc1 + 3 [H][H] -> N#CCc1ccc(-c2ccc(N)cc2)cc1 + 2 O", "heat_of_reaction_kj_per_mol": -458.9, "gibbs_energy_of_reaction_kj_per_mol": -446.3}
{"reaction": "N#CCc1ccc(-c2ccc([N+](=O)[O-])cc2)cc1 + ClCl -> N#CCc1ccc(-c2ccc([N+](=O)[O-])cc2)cc1Cl + Cl", "heat_of_reaction_kj_per_mol": -123.5, "gibbs_energy_of_reaction_kj_per_mol": -120.2}
{"reaction": "N#CCc1ccc(-c2ccc([N+](=O)[O-])cc2)cc1 + O -> NC(=O)Cc1ccc(-c2ccc([N+](=O)[O-])cc2)cc1", "heat_of_reaction_kj_per_mol": -77.9, "gibbs_energy_of_reaction_kj_per_mol": -30.8}
{"reaction": "C#CCCCCC(C)C + C -> C#CCCC + CCC(C)C", "heat_of_reaction_kj_per_mol": 11.7, "gibbs_energy_of_reaction_kj_per_mol": 2.8}
{"reaction": "C#CCCCCC(C)C + [H][H] -> C=CCCCCC(C)C", "heat_of_reaction_kj_per_mol": -165.7, "gibbs_energy_of_reaction_kj_per_mol": -129.7}
{"reaction": "C#CCCCCC(C)C + ClCl -> C#CCCCC(Cl)C(C)C + Cl", "heat_of_reaction_kj_per_mol": -134.7, "gibbs_energy_of_reaction_kj_per_mol": -130.8}
{"reaction": "C#CCCCCC(C)C + C -> C#C + CCCCCC(C)C", "heat_of_reaction_kj_per_mol": 31.1, "gibbs_energy_of_reaction_kj_per_mol": 29.7}
{"reaction": "FC(F)(F)c1ccc(C2COOO2)cc1 + C -> Cc1ccc(C2COOO2)cc1 + FC(F)F", "heat_of_reaction_kj_per_mol": 19.4, "gibbs_energy_of_reaction_kj_per_mol": 8.6}
{"reaction": "FC(F)(F)c1ccc(C2COOO2)cc1 + O[N+](=O)[O-] -> O=[N+]([O-])c1cc(C(F)(F)F)ccc1C1COOO1 + O", "heat_of_reaction_kj_per_mol": -111.8, "gibbs_energy_of_reaction_kj_per_mol": -103.1}
{"reaction": "FC(F)(F)c1ccc(C2COOO2)cc1 + ClCl -> FC(F)(F)c1ccc(C2COOO2)c(Cl)c1 + Cl", "heat_of_reaction_kj_per_mol": -118.3, "gibbs_energy_of_reaction_kj_per_mol": -114.8}
{"reaction": "FC(F)(F)c1ccc(C2COOO2)cc1 + ClCl -> FC(F)(F)c1ccc(C2OOOC2Cl)cc1 + Cl", "heat_of_reaction_kj_per_mol": -128.7, "gibbs_energy_of_reaction_kj_per_mol": -124.7}
{"reaction": "CC(=O)OCC(=O)C=CCCO + C -> CCC=CC(=O)COC(C)=O + CO", "heat_of_reaction_kj_per_mol": 25.6, "gibbs_energy_of_reaction_kj_per_mol": 12.7}
{"reaction": "CC(=O)OCC(=O)C=CCCO + Br -> CC(=O)OCC(=O)C(Br)CCCO", "heat_of_reaction_kj_per_mol": -54.1, "gibbs_energy_of_reaction_kj_per_mol": -11.6}
{"reaction": "CC(=O)OCC(=O)C=CCCO + Cl -> CC(=O)OCC(=O)CC(Cl)CCO", "heat_of_reaction_kj_per_mol": -55.2, "gibbs_energy_of_reaction_kj_per_mol": -13.5}
{"reaction": "CC(=O)OCC(=O)C=CCCO + O -> CC(=O)OCC(O)(O)C=CCCO", "heat_of_reaction_kj_per_mol": -14.2, "gibbs_energy_of_reaction_kj_per_mol": 31.7}
{"reaction": "ONc1cccnc1 + ClCl -> ONc1cnccc1Cl + Cl", "heat_of_reaction_kj_per_mol": -122.7, "gibbs_energy_of_reaction_kj_per_mol": -119.7}
{"reaction": "ONc1cccnc1 + O[N+](=O)[O-] -> O=[N+]([O-])c1ncccc1NO + O", "heat_of_reaction_kj_per_mol": -124.2, "gibbs_energy_of_reaction_kj_per_mol": -116.6}
{"reaction": "ONc1cccnc1 + ClCl -> ONc1cccnc1Cl + Cl", "heat_of_reaction_kj_per_mol": -134.3, "gibbs_energy_of_reaction_kj_per_mol": -130.9}
{"reaction": "ONc1cccnc1 + O[N+](=O)[O-] -> O=[N+]([O-])c1cncc(NO)c1 + O", "heat_of_reaction_kj_per_mol": -119.1, "gibbs_energy_of_reaction_kj_per_mol": -113.3}
{"reaction": "CC(=O)OCC(N)CCl + ClCl -> NC(CCl)COC(=O)CCl + Cl", "heat_of_reaction_kj_per_mol": -95.8, "gibbs_energy_of_reaction_kj_per_mol": -91.0}
{"reaction": "CC(=O)OCC(N)CCl + O -> CC(=O)O + NC(CO)CCl", "heat_of_reaction_kj_per_mol": 9.3, "gibbs_energy_of_reaction_kj_per_mol": 4.2}
{"reaction": "CC(=O)OCC(N)CCl + C -> CC(=O)OCC(C)N + CCl", "heat_of_reaction_kj_per_mol": 17.5, "gibbs_energy_of_reaction_kj_per_mol": 9.8}
{"reaction": "CC(=O)OCC(N)CCl -> C=C(N)COC(C)=O + Cl", "heat_of_reaction_kj_per_mol": 38.1, "gibbs_energy_of_reaction_kj_per_mol": -5.6}
{"reaction": "N#Cc1cc(C#N)ncn1 + ClCl -> N#Cc1ncnc(C#N)c1Cl + Cl", "heat_of_reaction_kj_per_mol": -102.7, "gibbs_energy_of_reaction_kj_per_mol": -100.5}
{"reaction": "N#Cc1cc(C#N)ncn1 + O[N+](=O)[O-] -> N#Cc1ncnc(C#N)c1[N+](=O)[O-] + O", "heat_of_reaction_kj_per_mol": -57.7, "gibbs_energy_of_reaction_kj_per_mol": -53.8}
{"reaction": "N#Cc1cc(C#N)ncn1 + O -> N#Cc1cc(C(N)=O)ncn1", "heat_of_reaction_kj_per_mol": -113.4, "gibbs_energy_of_reaction_kj_per_mol": -67.2}